## Geometry (computed, isolated molecules, Å, at the energy minimum)

### O=C(O)[C@@H]1CCCC[C@@H](CCC[C@H]2COCN2)[C@H](OC(F)(F)F)C1, C16H26F3NO4

Rotational constants (GHz): 0.358, 0.132, 0.112

50
O=C(O)[C@@H]1CCCC[C@@H](CCC[C@H]2COCN2)[C@H](OC(F)(F)F)C1
C -1.1289 4.3249 -3.5349
H 0.4512 4.5754 -2.3329
C -0.8961 -2.1125 4.1532
C -0.9955 -0.8121 2.0437
H 0.3908 2.1331 -3.8807
C 1.4273 2.2747 -2.0126
O -0.4991 -1.1765 4.7988
H 2.2997 2.8269 -2.3676
N 0.2503 4.0858 -3.1994
H -1.4101 5.3663 -3.4078
H 0.1997 -3.3543 1.1826
C 0.2654 2.6429 -2.9215
H -1.1709 2.1907 -1.3026
C 0.7432 -0.1407 -1.3708
H 1.9378 0.4688 -3.0341
O -1.3591 -3.2412 4.7304
C 1.7790 0.7884 -2.0011
F -3.2348 -1.9193 0.3311
C 0.3313 -3.0332 2.2179
H 1.5347 0.3064 1.9836
O -1.9182 3.5320 -2.6534
C 1.6959 -2.3515 2.3696
C -0.9020 -2.2122 2.6469
H 2.0491 -2.1382 0.2500
H -1.6159 1.4943 -2.8691
H 1.6999 -1.7105 3.2557
H -1.3025 4.0128 -4.5691
C 1.6994 -0.1225 0.9941
H -0.3075 -0.1561 2.5705
H 1.2193 2.6330 -0.9994
H -1.2785 -3.1105 5.6838
C -1.1585 2.3567 -2.3794
F -3.7853 -0.4375 -1.1391
H 2.4939 0.4807 0.5542
C 0.4565 0.0872 0.1180
F -2.2483 -1.8835 -1.5727
C 2.2174 -1.5580 1.1621
H 2.4241 -3.1397 2.5666
H -0.1948 -0.0642 -1.9218
H 0.3207 -3.9498 2.8090
H 1.0821 -1.1724 -1.5030
H 0.1356 1.1233 0.2651
H 3.3010 -1.4967 1.2729
C -0.7290 -0.7765 0.5395
O -1.8844 -0.2116 -0.1481
H 2.7409 0.6609 -1.5016
H -1.7829 -2.7927 2.3692
H -1.9926 -0.4142 2.2250
H -0.5871 -1.7844 0.1475
C -2.7645 -1.0927 -0.6183

### O=C(O)[C@@H]1CCCC[C@@H](CCc2ncccn2)C1, C14H20N2O2

Rotational constants (GHz): 0.668, 0.245, 0.209

38
O=C(O)[C@@H]1CCCC[C@@H](CCc2ncccn2)C1
C -0.4646 0.1034 -4.5700
H 0.5309 -0.5238 4.1591
H 2.7230 -0.6553 -3.8434
H -2.3765 -2.5768 1.8083
O 1.9008 2.2290 1.9039
H 2.7592 2.6071 2.1318
H -0.2250 1.0124 2.2539
H -0.7353 -2.6214 1.2121
C -1.0645 1.2064 -0.5114
N -0.7386 0.8784 -3.5226
O 2.7581 0.6071 3.1865
C -1.0146 -1.5182 3.0595
C -0.6586 -0.1940 -0.0473
H 1.3912 0.3920 0.1450
C 0.6725 -0.2050 0.7056
H -0.5085 2.8411 -1.7820
N 1.4804 0.5404 -2.7213
H 0.8592 2.1360 -0.9188
C -0.0667 1.9048 -1.4405
C 0.7758 -0.4905 -4.7524
C 1.7282 -0.2328 -3.7808
H -1.2271 1.8444 0.3621
H -1.2663 -0.0430 -5.2829
C 0.2522 1.0651 -2.6395
H 1.0764 -1.2188 0.7209
H -1.0212 -2.3759 3.7350
C 1.8557 1.0149 2.5028
H 1.1386 -1.6221 2.9486
H -2.2910 -0.0161 1.3487
C 0.3658 -0.8744 3.1392
H -1.7584 -0.8166 3.4498
H 0.9865 -1.1182 -5.6044
H -2.0237 1.1310 -1.0284
H -2.5855 -1.1113 0.0264
H -0.5077 -0.8106 -0.9399
C -1.4809 -1.9680 1.6739
C -1.8240 -0.8019 0.7450
C 0.5842 0.2811 2.1676

### O=C(O)[C@@H]1CCCC[C@@H]1C[C@@H](NO)c1ccncc1, C14H20N2O3

Rotational constants (GHz): 0.622, 0.229, 0.199

39
O=C(O)[C@@H]1CCCC[C@@H]1C[C@@H](NO)c1ccncc1
H -1.0403 0.1231 -0.3764
H 1.1993 -2.3041 -3.7476
N -2.1579 -1.4693 4.5224
N -0.3223 1.9634 1.4633
H -3.1703 -2.4485 3.0289
H 0.1992 2.4617 0.7481
C -0.0357 -0.0668 0.0066
H 0.0649 -1.1499 0.0865
C 2.2589 -0.4402 -1.0278
H 2.6012 -0.6865 -0.0196
C -0.4700 0.0860 3.8108
C 0.0651 0.5450 1.4030
O -1.6755 2.0778 0.9819
C 0.5038 0.7728 -2.3527
H 1.1172 0.5490 1.7097
H -2.1549 2.3303 1.7741
C -2.3926 -1.7244 3.2353
H -1.0203 -0.3688 5.8352
C 1.9714 -1.7137 -1.8180
C -0.6967 1.6802 -2.2701
H 2.1986 -0.8626 -3.7792
O -0.4054 2.8352 -1.6288
H -1.9672 -1.3749 1.1663
C -0.7164 -0.1910 2.4674
H -0.1961 -0.2637 -4.1019
C 1.4288 -1.3870 -3.2046
C -1.7090 -1.1201 2.1835
C 0.1868 -0.5082 -3.1118
H -0.6132 -1.0440 -2.5954
H 0.2805 0.8133 4.0890
C -1.2033 -0.5705 4.7876
O -1.7984 1.4366 -2.6855
H 2.8815 -2.3097 -1.8946
H -1.2456 3.2984 -1.5151
H 1.2415 -2.3287 -1.2855
H 1.3921 1.4448 -0.5389
H 1.2795 1.3270 -2.8929
H 3.0765 0.0987 -1.5152
C 1.0443 0.4891 -0.9377

### O=C(O)[C@@H]1CCCC[C@@H]1C[C@H](NO)c1ccncc1, C14H20N2O3

Rotational constants (GHz): 0.539, 0.282, 0.237

39
O=C(O)[C@@H]1CCCC[C@@H]1C[C@H](NO)c1ccncc1
C -0.8168 1.9878 -1.2744
H 1.7539 2.9551 -1.7683
C -1.1024 -0.5375 1.7257
O 0.9144 2.6012 1.3533
H 1.0470 -2.2330 1.1924
H -2.3435 0.5933 0.4206
C 0.0614 -3.7411 0.0233
H 1.3683 -0.2053 0.2809
C 1.0995 0.7344 -0.2031
H -3.0715 -3.9388 -0.7661
H 1.5953 -0.0739 -2.1177
O -0.0129 -1.1574 3.6887
C -1.3147 0.6560 0.7824
N 0.1081 -0.3334 2.5166
O 2.9246 1.7425 0.9132
C -1.0586 -1.8453 0.9745
H -0.3197 2.9900 -3.1187
C 1.4645 2.0596 -2.3278
C 1.8544 0.8163 -1.5387
H -0.6097 -0.1248 -1.0699
C -0.4157 0.7601 -0.4515
C 0.1099 -2.5706 0.7733
H 0.0666 0.6104 2.8880
H 0.7704 -1.7100 3.6518
C -2.2258 -2.3569 0.4124
H 2.0121 2.0874 -3.2705
C -2.1715 -3.5325 -0.3227
H -0.3030 1.2374 -3.2230
H -1.2465 1.5743 1.3668
H 2.9273 0.7860 -1.3589
H 3.1434 2.4321 1.5527
H 0.9643 -4.3153 -0.1423
C 1.5848 1.7953 0.7546
N -1.0502 -4.2297 -0.5294
H -1.8886 1.9427 -1.4798
H -0.6448 2.8853 -0.6753
C -0.0381 2.0834 -2.5817
H -3.1719 -1.8484 0.5465
H -1.9641 -0.5767 2.4023

### O=C(O)[C@@H]1CCCC[C@H]1C[C@H](NO)c1ccncc1, C14H20N2O3

Rotational constants (GHz): 0.502, 0.274, 0.233

39
O=C(O)[C@@H]1CCCC[C@H]1C[C@H](NO)c1ccncc1
N -1.3006 0.4264 -2.9429
H 2.0112 2.4328 2.4633
O 1.4309 3.0057 -0.8333
C -1.1205 0.6411 -0.5621
C -1.2704 0.3616 1.9280
H -2.1776 -0.0740 -2.8275
H -1.9332 1.2337 1.9635
H 0.5097 0.6062 -1.9954
C -0.3201 0.5128 0.7399
H -1.6195 -4.4226 -1.4567
H 0.0554 -0.6960 3.2414
H 2.0114 0.6910 2.2374
C 1.1628 -1.8508 -1.5474
C 0.6061 1.7175 0.9878
H -1.3797 1.6872 -0.7418
H 0.9615 1.2822 4.4059
C 1.3636 1.5673 2.3116
C -1.1604 -2.3336 -1.6424
C 1.3842 -3.2150 -1.3898
C -0.5314 0.2269 3.2528
C 1.6086 1.8721 -0.1237
H -0.0070 2.6216 1.0189
C -0.4331 0.0914 -1.8152
H 2.1226 3.0147 -1.5082
H -1.2449 0.1403 4.0730
C -0.8378 -3.6742 -1.4832
H -0.6530 0.5883 -4.7119
N 0.4123 -4.1286 -1.3550
H 2.3937 -3.5922 -1.2873
H 0.3091 -0.3819 0.6928
H -1.9053 -0.5105 1.7596
H -2.2004 -2.0483 -1.7411
O 2.4875 1.0870 -0.3792
O -0.7353 -0.1657 -4.1246
H -0.1913 2.3232 3.5885
H -2.0641 0.0989 -0.4424
H 1.9948 -1.1593 -1.5543
C 0.4005 1.4095 3.4796
C -0.1403 -1.3868 -1.6784